Computed bond dissociation enthalpies (gas phase, 298.15 K, some bonds left out, machine-learned potential, ±0.02 eV)

C#CCNC(=S)NCF:

bond: radicals formed, bond dissociation enthalpy (eV)
C-H: [C]#CCNC(=S)NCF + hydrogen atom ([H]), 5.800
C-C: [C]#C + [CH2]NC(=S)NCF, 5.062
C-F: C#CCNC(=S)N[CH2] + fluorine atom ([F]), 4.699
N-H: C#CCNC(=S)[N]CF + hydrogen atom ([H]), 4.335
C-H: C#CCNC(=S)N[CH]F + hydrogen atom ([H]), 4.310
N-H: C#CC[N]C(=S)NCF + hydrogen atom ([H]), 4.279
C-N: C#CC[NH] + FCN[C]=S, 4.028
C-N: C#CCN[C]=S + [NH]CF, 3.891
C-N: C#CCNC([NH])=S + [CH2]F, 3.730
C-H: C#C[CH]NC(=S)NCF + hydrogen atom ([H]), 3.607
C-N: C#C[CH2] + [NH]C(=S)NCF, 2.943

C#CCNC(=S)NCl:

C-H: [C]#CCNC(=S)NCl + hydrogen atom ([H]), 5.807
C-C: [C]#C + [CH2]NC(=S)NCl, 5.039
N-H: C#CC[N]C(=S)NCl + hydrogen atom ([H]), 4.393
N-H: C#CCNC(=S)[N]Cl + hydrogen atom ([H]), 3.884
C-H: C#C[CH]NC(=S)NCl + hydrogen atom ([H]), 3.600
C-N: C#CCN[C]=S + [NH]Cl, 3.392
C-N: C#C[CH2] + [NH]C(=S)NCl, 3.085
Cl-N: C#CCNC([NH])=S + chlorine atom ([Cl]), 2.266

C#CCNC(=S)NP(C)C:

C-H: [C]#CCNC(=S)NP(C)C + hydrogen atom ([H]), 5.796
C-C: [C]#C + [CH2]NC(=S)NP(C)C, 5.045
C-H: C#CCNC(=S)NP([CH2])C + hydrogen atom ([H]), 4.311
C-N: C#CC[NH] + CP(C)N[C]=S, 4.057
N-H: C#CC[N]C(=S)NP(C)C + hydrogen atom ([H]), 4.015
N-H: C#CCNC(=S)[N]P(C)C + hydrogen atom ([H]), 3.774
C-H: C#C[CH]NC(=S)NP(C)C + hydrogen atom ([H]), 3.574
C-N: C#CCN[C]=S + CP(C)[NH], 3.555
N-P: C#CCNC([NH])=S + C[P]C, 3.307
C-P: C#CCNC(=S)N[P]C + methyl radical ([CH3]), 3.136
C-N: C#C[CH2] + CP(C)NC([NH])=S, 2.735